Calculated tautomers (isolated molecules, 298.15 K, ±0.5 kcal/mol)

tautomer A            tautomer B            ΔH (A to B) (kcal/mol)  ΔG (A to B) (kcal/mol)  B at equilibrium (%)
COC(=O)CSCBr          COC(O)=CSCBr          25.6                    25.1                    <1
COC(=O)CSCC(=O)O      COC(=O)CSC=C(O)O      15.9                    16.5                    <1
COC(=O)CSCC(=O)O      COC(O)=CSCC(=O)O      18.6                    19.0                    <1
COC(=O)CSCC(=O)O      COC(O)=CSC=C(O)O      42.8                    42.5                    <1
COC(=O)CSCC(=O)OC     COC(O)=CSC=C(O)OC     41.6                    42.7                    <1
COC(=O)CSCC(=O)OC     COC(=O)CSC=C(O)OC     18.4                    18.8                    <1
COC(=O)CSCC(C)(C)C    COC(O)=CSCC(C)(C)C    21.2                    20.9                    <1
COC(=O)CSCC(C)=O      C=C(O)CSCC(=O)OC      10.8                    11.2                    <1
COC(=O)CSCC(C)=O      C=C(O)CSC=C(O)OC      32.6                    33.4                    <1
COC(=O)CSCC(C)=O      COC(O)=CSCC(C)=O      24.8                    24.1                    <1
COC(=O)CSCC(C)=O      COC(=O)CSC=C(C)O      6.2                     6.1                     <1
COC(=O)CSCC(N)=O      COC(=O)CSCC(=N)O      12.3                    12.4                    <1
COC(=O)CSCC(N)=O      COC(O)=CSCC(N)=O      19.8                    19.6                    <1
COC(=O)CSCC(N)=O      COC(=O)CSC=C(N)O      16.3                    16.5                    <1
COC(=O)CSCC(N)=O      COC(O)=CSCC(=N)O      35.4                    35.5                    <1
COC(=O)CSCCN          COC(O)=CSCCN          18.5                    18.8                    <1
COC(=O)CSCN           COC(O)=CSCN           19.5                    20.6                    <1
COC(=O)CSCN(C)C       COC(O)=CSCN(C)C       17.4                    18.6                    <1
COC(=O)CSCO           COC(O)=CSCO           22.6                    22.6                    <1
COC(=O)CSCOC(C)=O     COC(O)=CSCOC(C)=O     18.8                    19.6                    <1
COC(=O)CSCOC(C)=O     C=C(O)OCSCC(=O)OC     25.7                    26.8                    <1
COC(=O)CSCOC(C)=O     C=C(O)OCSC=C(O)OC     45.5                    47.1                    <1
COC(=O)CSCS(C)(=O)=O  COC(O)=CSCS(C)(=O)=O  22.8                    21.9                    <1